## Computed bond strengths (isolated molecules, 298.15 K, from a machine-learned potential, ±2 kJ/mol)

### Fc1cc2ccc(C3CC3)cc2o1

bond: radicals formed | bond dissociation enthalpy (kJ/mol)
- C-H: Fc1cc2ccc([C]3CC3)cc2o1 + [H] | 405.4
- C-H: Fc1cc2ccc(C3[CH]C3)cc2o1 + [H] | 452.5
- C-H: Fc1cc2c[c]c(C3CC3)cc2o1 + [H] | 471.2
- C-C: Fc1cc2cc[c]cc2o1 + [CH]1CC1 | 472.3
- C-H: Fc1cc2[c]cc(C3CC3)cc2o1 + [H] | 475.0
- C-H: Fc1cc2ccc(C3CC3)[c]c2o1 + [H] | 480.6
- C-H: Fc1[c]c2ccc(C3CC3)cc2o1 + [H] | 510.4
- C-F: [F] + [c]1cc2ccc(C3CC3)cc2o1 | 549.4

### Fc1ccc2cc(-c3ccccc3)oc2c1

- C-H: Fc1ccc2cc(-c3[c]cccc3)oc2c1 + [H] | 471.7
- C-H: Fc1ccc2cc(-c3c[c]ccc3)oc2c1 + [H] | 472.0
- C-H: Fc1ccc2cc(-c3cc[c]cc3)oc2c1 + [H] | 473.2
- C-H: Fc1c[c]c2cc(-c3ccccc3)oc2c1 + [H] | 476.1
- C-H: Fc1[c]cc2cc(-c3ccccc3)oc2c1 + [H] | 483.6
- C-H: Fc1[c]c2oc(-c3ccccc3)cc2cc1 + [H] | 492.3
- C-H: Fc1ccc2[c]c(-c3ccccc3)oc2c1 + [H] | 501.6
- C-F: [F] + [c]1ccc2cc(-c3ccccc3)oc2c1 | 527.7
- C-C: Fc1ccc2c[c]oc2c1 + [c]1ccccc1 | 536.3

### Fc1ccc2cc(Br)oc2c1

- C-Br: Fc1ccc2c[c]oc2c1 + [Br] | 360.3
- C-H: Fc1c[c]c2cc(Br)oc2c1 + [H] | 477.2
- C-H: Fc1[c]cc2cc(Br)oc2c1 + [H] | 484.2
- C-H: Fc1[c]c2oc(Br)cc2cc1 + [H] | 494.0
- C-H: Fc1ccc2[c]c(Br)oc2c1 + [H] | 507.8
- C-F: [F] + Brc1cc2cc[c]cc2o1 | 527.2